Tautomeric equilibria, computed (gas phase, 298.15 K, ±0.4 to 0.8 kcal/mol):

tautomer A: tautomer B; ΔH (A to B) (kcal/mol); ΔG (A to B) (kcal/mol)
CN1CC(S)(N=C(O)c2cnns2)CC1CCO: CN1CC(S)(NC(=O)c2cnns2)CC1CCO; -9.4; -9.1
O=P(O)(O)OC(CO)=[N+]([O-])O: O=[N+]([O-])C(CO)OP(=O)(O)O; -15.6; -14.9
FC(F)(F)Oc1cc[nH]n1: FC(F)(F)Oc1ccn[nH]1; 2.9; 2.7
C#CCC(O)=Nc1ccccc1: C#CCC(=O)Nc1ccccc1; -14.1; -14.0
C#CC=C(O)Nc1ccccc1: C#CCC(=O)Nc1ccccc1; -16.6; -16.8
C=C(O)OC1=NC(C(=O)OC)=NC(=O)C1: COC(=O)c1nc(O)cc(OC(C)=O)n1; -38.2; -38.5
COC(=O)c1nc(=O)cc(OC(C)=O)[nH]1: COC(=O)c1nc(O)cc(OC(C)=O)n1; -6.9; -6.6
COC(=O)C1=NC(=O)CC(OC(C)=O)=N1: COC(=O)c1nc(O)cc(OC(C)=O)n1; -21.8; -21.2
COC(=O)c1nc(OC(C)=O)cc(=O)[nH]1: COC(=O)c1nc(O)cc(OC(C)=O)n1; 3.7; 3.8
CC(O)=CCC=Cc1cccs1: CC(=O)CCC=Cc1cccs1; -9.9; -10.6
C=C(O)CCC=Cc1cccs1: CC(=O)CCC=Cc1cccs1; -11.9; -12.5
COCC1=CC=CCC1=O: COCC1C=CC=CC1=O; 2.4; 2.8
COCc1ccccc1O: COCC1C=CC=CC1=O; 22.2; 21.1
C=CCC=CC(=CO)C1CC1: C=CCC=CC(C=O)C1CC1; -1.0; -2.0
CN(C)C=CCC=N: CN(C)C=CC=CN; -2.5; -2.5
C=C(O)NCC(C)(C)CN: CC(=O)NCC(C)(C)CN; -25.2; -25.9
CC(O)=NCC(C)(C)CN: CC(=O)NCC(C)(C)CN; -10.0; -11.7
CS(=O)(=O)c1ccc2ccc(C(=N)O)nc2c1: CS(=O)(=O)c1ccc2ccc(C(N)=O)nc2c1; -11.4; -11.9